Enthalpies of isomers of C11H9FO3, computed (isolated molecules, 298.15 K, ±0.011 eV)

isomer: relative enthalpy (eV)
O=CC(=O)/C=C/[C@H](O)c1ccc(F)cc1: 0.000
O=CC(=O)/C=C\[C@H](O)c1ccc(F)cc1: 0.046